# Vibrations (computed, gas phase, harmonic)

## C/N=C(/CN)c1cccs1, C7H10N2S

Frequencies (harmonic, cm-1): 40, 62, 121, 146, 186, 203, 246, 259, 315, 349, 466, 511, 556, 619, 637, 701, 717, 765, 852, 873, 903, 924, 942, 980, 1065, 1076, 1097, 1114, 1143, 1181, 1190, 1210, 1276, 1376, 1396, 1402, 1438, 1466, 1473, 1496, 1514, 1562, 1681, 1699, 3020, 3028, 3068, 3090, 3118, 3218, 3232, 3255, 3502, 3573
Zero-point energy: 102.0 kcal/mol
Entropy at 298.15 K (vibrations below 60 cm^-1 counted as 60): 423.0 J/(mol K)
Rotational constants (GHz): 1.899, 0.841, 0.629

## C/N=C(\CNC(C)=O)B(O)O, C5H11BN2O3

Frequencies (harmonic, cm-1): 33, 42, 64, 76, 87, 121, 162, 194, 226, 286, 326, 364, 409, 438, 495, 524, 534, 602, 623, 656, 706, 724, 742, 866, 970, 1006, 1031, 1050, 1061, 1072, 1096, 1121, 1150, 1198, 1270, 1306, 1372, 1406, 1418, 1437, 1458, 1472, 1480, 1495, 1504, 1524, 1553, 1677, 1740, 3028, 3059, 3072, 3103, 3142, 3143, 3152, 3153, 3644, 3725, 3850
Zero-point energy: 111.9 kcal/mol
Entropy at 298.15 K (vibrations below 60 cm^-1 counted as 60): 472.7 J/(mol K)
Rotational constants (GHz): 1.355, 0.815, 0.596

## C/N=C(/CNC(C)=O)C(C)=O, C7H12N2O2

Frequencies (harmonic, cm-1): 37, 54, 72, 86, 99, 117, 136, 173, 197, 210, 255, 317, 348, 431, 471, 485, 504, 591, 630, 646, 675, 746, 858, 967, 997, 1006, 1027, 1061, 1086, 1110, 1124, 1136, 1192, 1259, 1290, 1317, 1370, 1392, 1406, 1445, 1463, 1466, 1479, 1482, 1491, 1495, 1514, 1551, 1717, 1743, 1757, 3020, 3040, 3056, 3075, 3103, 3118, 3121, 3135, 3139, 3160, 3162, 3646
Zero-point energy: 119.0 kcal/mol
Entropy at 298.15 K (vibrations below 60 cm^-1 counted as 60): 478.1 J/(mol K)
Rotational constants (GHz): 1.901, 0.747, 0.666